Enthalpies of homolysis (calculated, isolated molecules, 298.15 K, some bonds left out, ±0.02 eV)

**COCNC(=O)NCC#N**

| bond | radicals formed | enthalpy of homolysis (eV) |
| --- | --- | --- |
| C-C | [CH2]NC(=O)NCOC + [C]#N | 4.836 |
| N-H | COC[N]C(=O)NCC#N + [H] | 4.619 |
| N-H | COCNC(=O)[N]CC#N + [H] | 4.531 |
| C-H | [CH2]OCNC(=O)NCC#N + [H] | 4.294 |
| C-N | COC[NH] + N#CCN[C]=O | 4.254 |
| C-H | CO[CH]NC(=O)NCC#N + [H] | 4.210 |
| C-N | COCN[C]=O + N#CC[NH] | 4.155 |
| C-N | [CH2]OC + N#CCNC([NH])=O | 4.083 |
| C-H | COCNC(=O)N[CH]C#N + [H] | 3.721 |
| C-O | [CH3] + N#CCNC(=O)NC[O] | 3.719 |
| C-O | C[O] + [CH2]NC(=O)NCC#N | 3.681 |
| C-N | COCNC([NH])=O + [CH2]C#N | 3.572 |

**COCNC(=O)NCC(=O)O**

| bond | radicals formed | enthalpy of homolysis (eV) |
| --- | --- | --- |
| O-H | COCNC(=O)NCC([O])=O + [H] | 4.794 |
| C-O | COCNC(=O)NC[C]=O + [OH] | 4.761 |
| N-H | COCNC(=O)[N]CC(=O)O + [H] | 4.634 |
| N-H | COC[N]C(=O)NCC(=O)O + [H] | 4.611 |
| C-H | [CH2]OCNC(=O)NCC(=O)O + [H] | 4.266 |
| C-H | CO[CH]NC(=O)NCC(=O)O + [H] | 4.217 |
| C-N | COC[NH] + O=[C]NCC(=O)O | 4.201 |
| C-N | COCN[C]=O + [NH]CC(=O)O | 4.151 |
| C-N | [CH2]OC + [NH]C(=O)NCC(=O)O | 4.039 |
| C-N | COCNC([NH])=O + [CH2]C(=O)O | 3.845 |
| C-C | [CH2]NC(=O)NCOC + O=[C]O | 3.773 |
| C-O | [CH3] + [O]CNC(=O)NCC(=O)O | 3.696 |
| C-O | C[O] + [CH2]NC(=O)NCC(=O)O | 3.661 |
| C-H | COCNC(=O)N[CH]C(=O)O + [H] | 3.637 |

**COCNC(=O)NCC(C)=O**

| bond | radicals formed | enthalpy of homolysis (eV) |
| --- | --- | --- |
| N-H | COCNC(=O)[N]CC(C)=O + [H] | 4.515 |
| N-H | COC[N]C(=O)NCC(C)=O + [H] | 4.500 |
| C-H | [CH2]OCNC(=O)NCC(C)=O + [H] | 4.148 |
| C-H | [CH2]C(=O)CNC(=O)NCOC + [H] | 4.140 |
| C-N | COC[NH] + CC(=O)CN[C]=O | 4.122 |
| C-H | CO[CH]NC(=O)NCC(C)=O + [H] | 4.113 |
| C-N | COCN[C]=O + CC(=O)C[NH] | 4.113 |
| C-N | [CH2]OC + CC(=O)CNC([NH])=O | 3.964 |
| C-N | COCNC([NH])=O + [CH2]C(C)=O | 3.758 |
| C-C | COCNC(=O)NC[C]=O + [CH3] | 3.681 |
| C-O | [CH3] + CC(=O)CNC(=O)NC[O] | 3.617 |
| C-O | C[O] + [CH2]NC(=O)NCC(C)=O | 3.586 |
| C-H | COCNC(=O)N[CH]C(C)=O + [H] | 3.447 |
| C-C | [CH2]NC(=O)NCOC + C[C]=O | 3.368 |

**COCNC(=O)NCCO**

| bond | radicals formed | enthalpy of homolysis (eV) |
| --- | --- | --- |
| O-H | COCNC(=O)NCC[O] + [H] | 4.579 |
| N-H | COC[N]C(=O)NCCO + [H] | 4.475 |
| N-H | COCNC(=O)[N]CCO + [H] | 4.409 |
| C-H | [CH2]OCNC(=O)NCCO + [H] | 4.161 |
| C-O | [CH2]CNC(=O)NCOC + [OH] | 4.133 |
| C-N | COC[NH] + O=[C]NCCO | 4.123 |
| C-N | COCN[C]=O + [NH]CCO | 4.067 |
| C-H | COCNC(=O)N[CH]CO + [H] | 4.063 |
| C-N | COCNC([NH])=O + [CH2]CO | 4.033 |
| C-N | [CH2]OC + [NH]C(=O)NCCO | 3.963 |
| C-H | COCNC(=O)NC[CH]O + [H] | 3.959 |
| C-O | [CH3] + [O]CNC(=O)NCCO | 3.657 |
| C-O | C[O] + [CH2]NC(=O)NCCO | 3.577 |
| C-C | [CH2]NC(=O)NCOC + [CH2]O | 3.525 |

**COCNC(=O)NCCl**

| bond | radicals formed | enthalpy of homolysis (eV) |
| --- | --- | --- |
| N-H | COCNC(=O)[N]CCl + [H] | 4.575 |
| N-H | COC[N]C(=O)NCCl + [H] | 4.573 |
| C-N | COC[NH] + O=[C]NCCl | 4.222 |
| C-H | [CH2]OCNC(=O)NCCl + [H] | 4.213 |
| C-H | CO[CH]NC(=O)NCCl + [H] | 4.176 |
| C-H | COCNC(=O)N[CH]Cl + [H] | 4.130 |
| C-N | COCN[C]=O + [NH]CCl | 4.111 |
| C-N | [CH2]OC + [NH]C(=O)NCCl | 4.039 |
| C-N | COCNC([NH])=O + [CH2]Cl | 3.963 |
| C-O | [CH3] + [O]CNC(=O)NCCl | 3.674 |
| C-O | C[O] + [CH2]NC(=O)NCCl | 3.646 |
| C-Cl | [CH2]NC(=O)NCOC + [Cl] | 3.427 |

**COCNC(=O)NCN**

| bond | radicals formed | enthalpy of homolysis (eV) |
| --- | --- | --- |
| N-H | COC[N]C(=O)NCN + [H] | 4.542 |
| N-H | COCNC(=O)[N]CN + [H] | 4.539 |
| N-H | COCNC(=O)NC[NH] + [H] | 4.452 |
| C-H | [CH2]OCNC(=O)NCN + [H] | 4.239 |
| C-H | CO[CH]NC(=O)NCN + [H] | 4.213 |
| C-N | COC[NH] + NCN[C]=O | 4.166 |
| C-N | COCN[C]=O + [NH]CN | 4.150 |
| C-H | COCNC(=O)N[CH]N + [H] | 4.110 |
| C-N | [CH2]OC + [NH]C(=O)NCN | 4.001 |
| C-N | COCNC([NH])=O + [CH2]N | 3.864 |
| C-O | [CH3] + NCNC(=O)NC[O] | 3.700 |
| C-O | C[O] + [CH2]NC(=O)NCN | 3.659 |
| C-N | [CH2]NC(=O)NCOC + [NH2] | 3.636 |

**COCNC(=O)NCO**

| bond | radicals formed | enthalpy of homolysis (eV) |
| --- | --- | --- |
| O-H | COCNC(=O)NC[O] + [H] | 4.681 |
| N-H | COC[N]C(=O)NCO + [H] | 4.578 |
| N-H | COCNC(=O)[N]CO + [H] | 4.546 |
| C-N | COC[NH] + O=[C]NCO | 4.231 |
| C-H | [CH2]OCNC(=O)NCO + [H] | 4.208 |
| C-N | COCN[C]=O + [NH]CO | 4.192 |
| C-H | CO[CH]NC(=O)NCO + [H] | 4.158 |
| C-H | COCNC(=O)N[CH]O + [H] | 4.124 |
| C-N | COCNC([NH])=O + [CH2]O | 4.115 |
| C-O | [CH2]NC(=O)NCOC + [OH] | 4.073 |
| C-N | [CH2]OC + [NH]C(=O)NCO | 4.030 |
| C-O | [CH3] + [O]CNC(=O)NCO | 3.671 |
| C-O | C[O] + [CH2]NC(=O)NCO | 3.622 |

**COCNC(=O)Nc1ccc(Cl)cc1**

| bond | radicals formed | enthalpy of homolysis (eV) |
| --- | --- | --- |
| C-H | COCNC(=O)Nc1c[c]c(Cl)cc1 + [H] | 4.965 |
| C-H | COCNC(=O)Nc1[c]cc(Cl)cc1 + [H] | 4.917 |
| C-N | COCNC([NH])=O + Clc1cc[c]cc1 | 4.650 |
| N-H | COC[N]C(=O)Nc1ccc(Cl)cc1 + [H] | 4.501 |
| C-H | [CH2]OCNC(=O)Nc1ccc(Cl)cc1 + [H] | 4.246 |
| C-Cl | COCNC(=O)Nc1cc[c]cc1 + [Cl] | 4.231 |
| C-N | COC[NH] + O=[C]Nc1ccc(Cl)cc1 | 4.171 |
| C-H | CO[CH]NC(=O)Nc1ccc(Cl)cc1 + [H] | 4.122 |
| N-H | COCNC(=O)[N]c1ccc(Cl)cc1 + [H] | 4.027 |
| C-N | [CH2]OC + [NH]C(=O)Nc1ccc(Cl)cc1 | 3.973 |
| C-O | [CH3] + [O]CNC(=O)Nc1ccc(Cl)cc1 | 3.721 |
| C-O | C[O] + [CH2]NC(=O)Nc1ccc(Cl)cc1 | 3.672 |
| C-N | COCN[C]=O + [NH]c1ccc(Cl)cc1 | 3.551 |